Computed positions (Å), relaxed molecules. Atoms in the order of the SMILES, hydrogens last

NC(=O)[C@@H](Cc1ccc([N+](=O)[O-])cc1)C(=O)O

27
NC(=O)[C@@H](Cc1ccc([N+](=O)[O-])cc1)C(=O)O
N 1.100 -0.841 -2.674
C -0.045 -1.390 -2.236
O -0.211 -2.592 -2.113
C -1.209 -0.462 -1.874
C -1.674 -0.777 -0.432
C -0.659 -0.364 0.598
C -0.766 0.871 1.238
C 0.186 1.282 2.162
C 1.248 0.436 2.432
N 2.259 0.860 3.408
O 2.093 1.937 3.963
O 3.205 0.112 3.607
C 1.386 -0.800 1.819
C 0.423 -1.195 0.901
C -1.014 1.026 -2.049
O 0.006 1.616 -2.307
O -2.177 1.675 -1.866
H 1.860 -1.462 -2.883
H 1.214 0.159 -2.688
H -2.027 -0.747 -2.538
H -1.842 -1.851 -0.391
H -2.618 -0.268 -0.252
H -1.606 1.515 1.017
H 0.116 2.231 2.669
H 2.227 -1.428 2.066
H 0.509 -2.156 0.412
H -1.987 2.615 -1.991

Double bonds: C2=O3, N10=O11, C15=O16
Aromatic bonds: C6:C7, C6:C14, C7:C8, C8:C9, C9:C13, C13:C14

Angles: N1–C2–O3 123°, N1–C2–C4 118°, O3–C2–C4 118°, C2–C4–C5 109°, C2–C4–C15 118°, C5–C4–C15 110°, C4–C5–C6 112°, C5–C6–C7 120°, C5–C6–C14 121°, C7–C6–C14 119°, C6–C7–C8 121°, C7–C8–C9 118°, C8–C9–N10 119°, C8–C9–C13 122°, N10–C9–C13 119°, C9–N10–O11 118°, C9–N10–O12 118°, O11–N10–O12 125°, C9–C13–C14 118°, C6–C14–C13 121°, C4–C15–O16 128°, C4–C15–O17 110°, O16–C15–O17 122°

C4 [C@@H]: H20, C5, C15 clockwise seen from C2

C=C(C)/N=C\C=C\C1CC1

23
C=C(C)/N=C\C=C\C1CC1
C -0.293 -1.384 2.864
C -0.793 -2.062 1.825
C -2.201 -2.563 1.755
N 0.002 -2.472 0.736
C 0.450 -1.616 -0.102
C 0.206 -0.180 -0.138
C 0.759 0.586 -1.090
C 0.561 2.031 -1.224
C 1.708 2.878 -1.727
C 0.528 2.634 -2.611
H -0.908 -1.172 3.725
H 0.741 -1.072 2.879
H -2.204 -3.645 1.629
H -2.711 -2.135 0.891
H -2.751 -2.303 2.656
H 1.076 -2.008 -0.903
H -0.438 0.253 0.616
H 1.410 0.118 -1.825
H -0.086 2.485 -0.487
H 1.826 3.857 -1.289
H 2.630 2.366 -1.960
H -0.162 3.446 -2.778
H 0.650 1.957 -3.443

Double bonds: C1=C2, N4=C5, C6=C7

Angles: C1–C2–C3 124°, C1–C2–N4 122°, C3–C2–N4 113°, C2–N4–C5 121°, N4–C5–C6 128°, C5–C6–C7 121°, C6–C7–C8 125°, C7–C8–C9 119°, C7–C8–C10 119°, C9–C8–C10 59°, C8–C9–C10 60°, C8–C10–C9 60°

N4=C5 Z: C2 and C6 on the same side
C6=C7 E: C5 and C8 on opposite sides

COCC(=N)C(C)(C)C

24
COCC(=N)C(C)(C)C
C -0.745 -2.377 -2.642
O 0.222 -1.647 -1.922
C -0.359 -0.906 -0.882
C 0.720 -0.168 -0.118
N 1.959 -0.345 -0.340
C 0.259 0.837 0.926
C 1.414 1.204 1.850
C -0.894 0.266 1.757
C -0.220 2.102 0.199
H -1.283 -3.069 -1.988
H -1.467 -1.709 -3.119
H -0.219 -2.940 -3.407
H -0.895 -1.574 -0.195
H -1.093 -0.193 -1.278
H 2.070 -1.024 -1.093
H 2.243 1.625 1.288
H 1.074 1.933 2.585
H 1.785 0.325 2.375
H -0.600 -0.661 2.252
H -1.779 0.068 1.152
H -1.177 0.983 2.526
H -1.068 1.899 -0.456
H 0.586 2.525 -0.400
H -0.535 2.848 0.929

Double bond: C4=N5

Angles: C1–O2–C3 112°, O2–C3–C4 110°, C3–C4–N5 123°, C3–C4–C6 117°, N5–C4–C6 120°, C4–C6–C7 110°, C4–C6–C8 111°, C4–C6–C9 108°, C7–C6–C8 109°, C7–C6–C9 109°, C8–C6–C9 109°

CS(=O)(=O)C[C@@H](N=O)c1ccc(C#N)cc1

26
CS(=O)(=O)C[C@@H](N=O)c1ccc(C#N)cc1
C -2.173 0.012 -1.103
S -1.048 0.041 -2.464
O -1.710 0.688 -3.556
O -0.504 -1.279 -2.626
C 0.285 1.116 -1.957
C 1.358 0.396 -1.162
N 2.596 1.240 -0.958
O 2.476 2.384 -1.313
C 0.926 -0.055 0.209
C 0.802 -1.411 0.499
C 0.360 -1.824 1.749
C 0.047 -0.872 2.719
C -0.419 -1.294 4.009
N -0.800 -1.635 5.049
C 0.182 0.490 2.442
C 0.622 0.891 1.189
H -2.989 -0.630 -1.427
H -1.687 -0.403 -0.225
H -2.537 1.020 -0.924
H 0.688 1.487 -2.900
H -0.144 1.964 -1.424
H 1.715 -0.470 -1.720
H 1.025 -2.143 -0.265
H 0.253 -2.875 1.975
H -0.054 1.218 3.203
H 0.728 1.948 0.977

Double bonds: S2=O3, S2=O4, N7=O8
Triple bond: C13#N14
Aromatic bonds: C9:C10, C9:C16, C10:C11, C11:C12, C12:C15, C15:C16

Angles: C1–S2–O3 108°, C1–S2–O4 108°, C1–S2–C5 105°, O3–S2–O4 120°, O3–S2–C5 107°, O4–S2–C5 108°, S2–C5–C6 113°, C5–C6–N7 113°, C5–C6–C9 115°, N7–C6–C9 106°, C6–N7–O8 114°, C6–C9–C10 120°, C6–C9–C16 120°, C10–C9–C16 120°, C9–C10–C11 120°, C10–C11–C12 120°, C11–C12–C13 120°, C11–C12–C15 120°, C13–C12–C15 120°, C12–C13–N14 180°, C12–C15–C16 119°, C9–C16–C15 120°

C6 [C@@H]: H22, N7, C9 clockwise seen from C5

CC(=O)[C@@H]1N[C@H]1[C@@H]1CO1

18
CC(=O)[C@@H]1N[C@H]1[C@@H]1CO1
C 1.356 1.685 -1.970
C 0.215 0.736 -1.754
O -0.852 0.842 -2.324
C 0.434 -0.362 -0.768
N -0.535 -1.459 -0.760
C -0.598 -0.469 0.306
C -0.204 -0.945 1.654
C -1.084 -0.762 2.805
O 0.055 0.082 2.612
H 1.053 2.489 -2.633
H 2.200 1.146 -2.403
H 1.687 2.088 -1.012
H 1.456 -0.631 -0.536
H -1.240 -1.226 -1.456
H -1.392 0.268 0.269
H 0.503 -1.767 1.660
H -2.040 -0.273 2.664
H -1.013 -1.441 3.644

Double bond: C2=O3

Angles: C1–C2–O3 123°, C1–C2–C4 117°, O3–C2–C4 120°, C2–C4–N5 117°, C2–C4–C6 115°, N5–C4–C6 59°, C4–N5–C6 62°, C4–C6–N5 59°, C4–C6–C7 120°, N5–C6–C7 116°, C6–C7–C8 121°, C6–C7–O9 115°, C8–C7–O9 59°, C7–C8–O9 59°, C7–O9–C8 61°

CC#C[C@@H]1CC[C@@H](Br)C1=O

19
CC#C[C@@H]1CC[C@@H](Br)C1=O
C 0.400 0.760 -3.477
C 0.520 0.688 -2.024
C 0.627 0.655 -0.822
C 0.708 0.584 0.636
C 0.919 -0.854 1.134
C -0.500 -1.432 1.181
C -1.335 -0.298 1.742
Br -1.181 -0.214 3.690
C -0.670 0.972 1.211
O -1.149 2.072 1.219
H 0.251 -0.231 -3.903
H -0.447 1.383 -3.758
H 1.299 1.188 -3.916
H 1.457 1.285 1.003
H 1.343 -0.834 2.139
H 1.582 -1.420 0.486
H -0.582 -2.347 1.761
H -0.845 -1.633 0.163
H -2.398 -0.324 1.534

Double bond: C9=O10
Triple bond: C2#C3

Angles: C1–C2–C3 179°, C2–C3–C4 178°, C3–C4–C5 112°, C3–C4–C9 108°, C5–C4–C9 104°, C4–C5–C6 104°, C5–C6–C7 104°, C6–C7–Br8 111°, C6–C7–C9 105°, Br8–C7–C9 106°, C4–C9–C7 108°, C4–C9–O10 126°, C7–C9–O10 126°

C7 [C@@H]: H19, Br8, C9 clockwise seen from C6

COc1ccc(CC[C@@H](Cl)S(C)(=O)=O)cc1

31
COc1ccc(CC[C@@H](Cl)S(C)(=O)=O)cc1
C -4.079 2.079 1.737
O -3.911 1.064 0.767
C -2.753 0.352 0.819
C -1.734 0.571 1.738
C -0.588 -0.228 1.694
C -0.441 -1.241 0.756
C 0.813 -2.069 0.691
C 1.666 -1.750 -0.540
C 2.033 -0.280 -0.621
Cl 3.065 0.225 0.736
S 2.870 0.028 -2.186
C 3.252 1.750 -2.144
O 4.093 -0.713 -2.215
O 1.870 -0.185 -3.193
C -1.481 -1.442 -0.161
C -2.620 -0.659 -0.136
H -4.067 1.666 2.746
H -5.048 2.525 1.539
H -3.304 2.843 1.648
H -1.811 1.344 2.487
H 0.202 -0.049 2.411
H 0.562 -3.130 0.657
H 1.404 -1.908 1.592
H 2.581 -2.343 -0.539
H 1.112 -1.989 -1.450
H 1.148 0.354 -0.611
H 3.966 1.945 -1.351
H 2.333 2.315 -2.009
H 3.686 1.964 -3.118
H -1.394 -2.224 -0.904
H -3.424 -0.816 -0.840

Double bonds: S11=O13, S11=O14
Aromatic bonds: C3:C4, C3:C16, C4:C5, C5:C6, C6:C15, C15:C16

Angles: C1–O2–C3 117°, O2–C3–C4 125°, O2–C3–C16 116°, C4–C3–C16 120°, C3–C4–C5 119°, C4–C5–C6 122°, C5–C6–C7 121°, C5–C6–C15 118°, C7–C6–C15 121°, C6–C7–C8 113°, C7–C8–C9 112°, C8–C9–Cl10 112°, C8–C9–S11 109°, Cl10–C9–S11 110°, C9–S11–C12 104°, C9–S11–O13 109°, C9–S11–O14 105°, C12–S11–O13 109°, C12–S11–O14 108°, O13–S11–O14 120°, C6–C15–C16 121°, C3–C16–C15 120°

C9 [C@@H]: H26, Cl10, S11 clockwise seen from C8

O[C@@H]1C[C@@H]1C1CC1

17
O[C@@H]1C[C@@H]1C1CC1
O 1.144 1.117 -1.822
C 1.521 0.018 -1.043
C 0.801 -1.258 -1.322
C 0.553 -0.520 -0.027
C -0.742 0.177 0.198
C -1.637 -0.280 1.313
C -0.905 1.031 1.427
H 1.090 1.881 -1.244
H 2.579 -0.036 -0.817
H 0.019 -1.196 -2.065
H 1.356 -2.184 -1.303
H 0.995 -0.948 0.864
H -1.233 0.528 -0.698
H -1.289 -1.101 1.923
H -2.704 -0.251 1.157
H -0.069 1.078 2.110
H -1.481 1.940 1.349

Angles: O1–C2–C3 116°, O1–C2–C4 119°, C3–C2–C4 61°, C2–C3–C4 60°, C2–C4–C3 59°, C2–C4–C5 120°, C3–C4–C5 120°, C4–C5–C6 119°, C4–C5–C7 119°, C6–C5–C7 60°, C5–C6–C7 60°, C5–C7–C6 60°